Computed forces (±0.009 eV/Å), one bond to hydrogen stretched or pressed. Atoms in the order of the SMILES, hydrogens last

molecule,bond,relaxed length (Å),length (Å),"force on H, away from its neighbour (eV/Å)",energy above the relaxed shape (eV)
FC(F)(F)OCC=S,C7–H11,1.088,1.306,-3.931,0.529
Nc1ccc(CSCOC(F)(F)F)cc1,C15–H25,1.083,1.408,-4.711,1.033
CP(C)/C=C\OCO,C4–H15,1.087,1.413,-4.473,0.997
C[C@H](Cl)c1ccc(N)cc1,C9–H19,1.083,0.954,6.539,0.370
COc1ccc(C[C@H](C)OC(=O)CCl)cc1,C9–H25,1.087,1.001,3.790,0.152
C#CC/C=N/OC(=O)CCC(=O)O,O13–H22,0.966,1.159,-5.098,0.612
C=C[C@H]1N[C@@H]1C1CCC1,C1–H11,1.082,0.996,3.868,0.153